Bonds broken and formed, computed (isolated molecules, 298.15 K, bond dissociation enthalpies in kcal/mol, from a machine-learned potential, ±0.5 kcal/mol)

CC1CC(=O)N(F)C1 + [H][H] → CC1CNC(=O)C1 + F; broken N-F in CC1CC(=O)N(F)C1 70.5, H-H in [H][H] 104.1; formed N-H in CC1CNC(=O)C1 108.0, F-H in F 136.3; ΔH 174.6 - 244.3 = -69.7 kcal/mol

ON=Cc1cnncn1 + ClCl → Clc1cnncn1 + ON=CCl; broken C-C in ON=Cc1cnncn1 105.6, Cl-Cl in ClCl 57.8; formed C-Cl in Clc1cnncn1 90.2, C-Cl in ON=CCl 89.8; ΔH 163.4 - 180.0 = -16.6 kcal/mol